Tautomers, computed (isolated molecules, 298.15 K, machine-learned potential, ±1.5 kJ/mol)

tautomer A: tautomer B | ΔH (A to B) (kJ/mol) | ΔG (A to B) (kJ/mol) | B at equilibrium (%)
- C=C(O)c1ccn[nH]1: CC(=O)c1ccn[nH]1 | -55 | -57 | >99
- CC(O)=C1C=CN=N1: CC(=O)c1ccn[nH]1 | -97 | -99 | >99
- CC(=O)C1C=CN=N1: CC(=O)c1ccn[nH]1 | -134 | -132 | >99
- C=C(O)c1cc[nH]n1: CC(=O)c1ccn[nH]1 | -46 | -50 | >99
- C=C1NC(SC)=CO1: CSc1coc(C)n1 | -104 | -106 | >99